## Computed isomers (isolated molecules, 298.15 K)

### C7H13NS (±0.8 kJ/mol)

| isomer | relative enthalpy (kJ/mol) |
| --- | --- |
| C1C[C@@H]2SCC[C@H]2CN1 | 2 |
| C1C[C@@H]2SCC[C@@H]2CN1 | 0 |

### C8H14O2 (±0.8 kJ/mol)

| isomer | relative enthalpy (kJ/mol) |
| --- | --- |
| OC[C@@H](C[C@@H]1CO1)C1CC1 | 7 |
| OC[C@@H](C[C@H]1CO1)C1CC1 | 0 |

### C13H22N2O (±1.1 kJ/mol)

| isomer | relative enthalpy (kJ/mol) |
| --- | --- |
| CC(C)[C@@H]1CCC[C@]2(C#N)NCOCC[C@H]12 | 0 |
| CC(C)[C@@H]1CCC[C@]2(C#N)NCOCC[C@@H]12 | 1 |
| CC(C)[C@@H]1CCC[C@@]2(C#N)NCOCC[C@@H]12 | 21 |
| CC(C)[C@@H]1CCC[C@@]2(C#N)NCOCC[C@H]12 | 29 |

### C10H9N3O2S (±1.1 kJ/mol)

| isomer | relative enthalpy (kJ/mol) |
| --- | --- |
| CSc1nc(/N=C/c2ccc(O)cc2)no1 | 0 |
| CSc1nc(/N=C\c2ccc(O)cc2)no1 | 28 |

### C2H2BrN3 (±1.2 kJ/mol)

| isomer | relative enthalpy (kJ/mol) |
| --- | --- |
| Brc1nnc[nH]1 | 25 |
| Brc1ncn[nH]1 | 0 |
| Brc1nc[nH]n1 | 0 |
| [N-]=[N+]=N/C=C\Br | 185 |

### C8H10N2 (±1.9 kJ/mol)

| isomer | relative enthalpy (kJ/mol) |
| --- | --- |
| Cc1ncc(C2CC2)cn1 | 29 |
| Nc1cccnc1C1CC1 | 22 |
| C=Cc1cnc(CC)nc1 | 0 |
| Nc1ncccc1C1CC1 | 0 |
| Cc1cnc(C2CC2)nc1 | 21 |

### C4H6ClNO (±0.7 kJ/mol)

| isomer | relative enthalpy (kJ/mol) |
| --- | --- |
| CC(=O)[C@@H]1N[C@H]1Cl | 0 |
| CC(=O)[C@@H]1N[C@@H]1Cl | 8 |

### C9H12N2O (±2 kJ/mol)

| isomer | relative enthalpy (kJ/mol) |
| --- | --- |
| C#C[C@@H](OCC)c1c[nH]c(C)n1 | 281 |
| COc1ccc(C(=N)CN)cc1 | 152 |
| C=C[C@@H](Nc1cccnc1)OC | 210 |
| N#C[C@@H]1CCN(C2CC2)C(=O)C1 | 153 |
| COCC(=N)Cc1ccncc1 | 174 |
| CCc1ccnc(NC(C)=O)c1 | 0 |
| CC(C)c1cccnc1C(N)=O | 6 |
| CC(=O)Cc1cc(C2CC2)n[nH]1 | 192 |
| CN(C)c1ccc(C(N)=O)cc1 | 50 |
| N=C(Cc1ccccc1)OCN | 86 |
| CC(=O)N[C@@H]1CCC=C1CC#N | 78 |
| CC[C@@](N)(C#N)Cc1ccco1 | 150 |